Conformers of C1CCC[C@@H]2[C@@H](CC1)[C@@H]1CCCCN[C@@H]21, computed (isolated molecules, atoms numbered as in the SMILES, hydrogens last, ±0.004 eV)

conformer: shape, energy above the lowest (eV)
- 1: differs in other angles, 0.000
- 2: differs in other angles, 0.010
- 3: differs in other angles, 0.067
- 4: differs in other angles, 0.076